## Isomers, calculated (gas phase, 298.15 K)

### C4H8O3S2 (±0.8 kJ/mol)

isomer              relative enthalpy (kJ/mol)
CS(=O)(=O)CO/C=C\S  0
CS(=O)(=O)CO/C=C/S  9

### C6H12O3 (±1.7 kJ/mol)

isomer              relative enthalpy (kJ/mol)
CCC[C@@](O)(C=O)OC  0
C=CCC(O)(OC)OC      45

### C3H5BO2 (±1.2 kJ/mol)

isomer       relative enthalpy (kJ/mol)
CC#CB(O)O    0
C=C=CB(O)O   16
C#CCB(O)O    29
OB(O)C1=CC1  108
OB(O)C1C=C1  126
O=CBCC=O     326